Enthalpies of homolysis, calculated (gas phase, 298.15 K, some bonds left out, ±2 kJ/mol)

O=c1ccoc(Br)c1

{"bond": "C-H", "radicals_formed": "O=c1[c]c(Br)occ1 + hydrogen atom ([H])", "enthalpy_of_homolysis_kj_per_mol": 490}
{"bond": "C-H", "radicals_formed": "O=c1[c]coc(Br)c1 + hydrogen atom ([H])", "enthalpy_of_homolysis_kj_per_mol": 489}
{"bond": "C-H", "radicals_formed": "O=c1c[c]oc(Br)c1 + hydrogen atom ([H])", "enthalpy_of_homolysis_kj_per_mol": 476}
{"bond": "C-Br", "radicals_formed": "O=c1c[c]occ1 + bromine atom ([Br])", "enthalpy_of_homolysis_kj_per_mol": 333}

c1cnc2cscc2c1

{"bond": "C-H", "radicals_formed": "[c]1scc2cccnc12 + hydrogen atom ([H])", "enthalpy_of_homolysis_kj_per_mol": 501}
{"bond": "C-H", "radicals_formed": "[c]1scc2ncccc12 + hydrogen atom ([H])", "enthalpy_of_homolysis_kj_per_mol": 492}
{"bond": "C-H", "radicals_formed": "[c]1cnc2cscc2c1 + hydrogen atom ([H])", "enthalpy_of_homolysis_kj_per_mol": 474}
{"bond": "C-H", "radicals_formed": "[c]1ccnc2cscc12 + hydrogen atom ([H])", "enthalpy_of_homolysis_kj_per_mol": 469}
{"bond": "C-H", "radicals_formed": "[c]1ccc2cscc2n1 + hydrogen atom ([H])", "enthalpy_of_homolysis_kj_per_mol": 443}

O=[N+]([O-])OCCC(F)F

{"bond": "C-F", "radicals_formed": "O=[N+]([O-])OCC[CH]F + fluorine atom ([F])", "enthalpy_of_homolysis_kj_per_mol": 507}
{"bond": "C-H", "radicals_formed": "O=[N+]([O-])OC[CH]C(F)F + hydrogen atom ([H])", "enthalpy_of_homolysis_kj_per_mol": 431}
{"bond": "C-H", "radicals_formed": "O=[N+]([O-])OCC[C](F)F + hydrogen atom ([H])", "enthalpy_of_homolysis_kj_per_mol": 427}
{"bond": "C-C", "radicals_formed": "[CH2]CO[N+](=O)[O-] + F[CH]F", "enthalpy_of_homolysis_kj_per_mol": 400}
{"bond": "C-C", "radicals_formed": "[CH2]O[N+](=O)[O-] + [CH2]C(F)F", "enthalpy_of_homolysis_kj_per_mol": 384}
{"bond": "C-O", "radicals_formed": "[O][N+](=O)[O-] + [CH2]CC(F)F", "enthalpy_of_homolysis_kj_per_mol": 344}
{"bond": "N-O", "radicals_formed": "O=[N+][O-] + [O]CCC(F)F", "enthalpy_of_homolysis_kj_per_mol": 171}

Cc1csc(C2CC2)n1

{"bond": "C-H", "radicals_formed": "Cc1[c]sc(C2CC2)n1 + hydrogen atom ([H])", "enthalpy_of_homolysis_kj_per_mol": 495}
{"bond": "C-C", "radicals_formed": "Cc1cs[c]n1 + [CH]1CC1", "enthalpy_of_homolysis_kj_per_mol": 479}
{"bond": "C-H", "radicals_formed": "Cc1csc(C2[CH]C2)n1 + hydrogen atom ([H])", "enthalpy_of_homolysis_kj_per_mol": 456}
{"bond": "C-C", "radicals_formed": "methyl radical ([CH3]) + [c]1csc(C2CC2)n1", "enthalpy_of_homolysis_kj_per_mol": 446}
{"bond": "C-H", "radicals_formed": "Cc1csc([C]2CC2)n1 + hydrogen atom ([H])", "enthalpy_of_homolysis_kj_per_mol": 412}
{"bond": "C-H", "radicals_formed": "[CH2]c1csc(C2CC2)n1 + hydrogen atom ([H])", "enthalpy_of_homolysis_kj_per_mol": 378}

ClC1=CCC1

{"bond": "C-H", "radicals_formed": "ClC1=[C]CC1 + hydrogen atom ([H])", "enthalpy_of_homolysis_kj_per_mol": 478}
{"bond": "C-Cl", "radicals_formed": "chlorine atom ([Cl]) + [C]1=CCC1", "enthalpy_of_homolysis_kj_per_mol": 413}
{"bond": "C-H", "radicals_formed": "ClC1=CC[CH]1 + hydrogen atom ([H])", "enthalpy_of_homolysis_kj_per_mol": 386}
{"bond": "C-H", "radicals_formed": "ClC1=C[CH]C1 + hydrogen atom ([H])", "enthalpy_of_homolysis_kj_per_mol": 384}

COP(C)(=O)OCCl

{"bond": "O-P", "radicals_formed": "methoxy radical (C[O]) + C[P](=O)OCCl", "enthalpy_of_homolysis_kj_per_mol": 466}
{"bond": "O-P", "radicals_formed": "CO[P](C)=O + [O]CCl", "enthalpy_of_homolysis_kj_per_mol": 454}
{"bond": "C-H", "radicals_formed": "[CH2]P(=O)(OC)OCCl + hydrogen atom ([H])", "enthalpy_of_homolysis_kj_per_mol": 435}
{"bond": "C-H", "radicals_formed": "[CH2]OP(C)(=O)OCCl + hydrogen atom ([H])", "enthalpy_of_homolysis_kj_per_mol": 419}
{"bond": "C-H", "radicals_formed": "COP(C)(=O)O[CH]Cl + hydrogen atom ([H])", "enthalpy_of_homolysis_kj_per_mol": 413}
{"bond": "C-P", "radicals_formed": "CO[P](=O)OCCl + methyl radical ([CH3])", "enthalpy_of_homolysis_kj_per_mol": 400}
{"bond": "C-O", "radicals_formed": "methyl radical ([CH3]) + CP([O])(=O)OCCl", "enthalpy_of_homolysis_kj_per_mol": 390}
{"bond": "C-O", "radicals_formed": "COP(C)([O])=O + [CH2]Cl", "enthalpy_of_homolysis_kj_per_mol": 379}
{"bond": "C-Cl", "radicals_formed": "[CH2]OP(C)(=O)OC + chlorine atom ([Cl])", "enthalpy_of_homolysis_kj_per_mol": 351}

CN=C(CP(C)C)OC

{"bond": "C-H", "radicals_formed": "[CH2]OC(CP(C)C)=NC + hydrogen atom ([H])", "enthalpy_of_homolysis_kj_per_mol": 414}
{"bond": "C-H", "radicals_formed": "[CH2]P(C)CC(=NC)OC + hydrogen atom ([H])", "enthalpy_of_homolysis_kj_per_mol": 409}
{"bond": "C-O", "radicals_formed": "CN=[C]CP(C)C + methoxy radical (C[O])", "enthalpy_of_homolysis_kj_per_mol": 399}
{"bond": "C-H", "radicals_formed": "CN=C([CH]P(C)C)OC + hydrogen atom ([H])", "enthalpy_of_homolysis_kj_per_mol": 377}
{"bond": "C-C", "radicals_formed": "CN=[C]OC + [CH2]P(C)C", "enthalpy_of_homolysis_kj_per_mol": 375}
{"bond": "C-H", "radicals_formed": "[CH2]N=C(CP(C)C)OC + hydrogen atom ([H])", "enthalpy_of_homolysis_kj_per_mol": 373}
{"bond": "C-N", "radicals_formed": "methyl radical ([CH3]) + COC(=[N])CP(C)C", "enthalpy_of_homolysis_kj_per_mol": 330}
{"bond": "C-P", "radicals_formed": "CN=C(C[P]C)OC + methyl radical ([CH3])", "enthalpy_of_homolysis_kj_per_mol": 311}
{"bond": "C-O", "radicals_formed": "CN=C([O])CP(C)C + methyl radical ([CH3])", "enthalpy_of_homolysis_kj_per_mol": 295}
{"bond": "C-P", "radicals_formed": "[CH2]C(=NC)OC + C[P]C", "enthalpy_of_homolysis_kj_per_mol": 282}

C=CCC(=C=O)CC#N

{"bond": "C-H", "radicals_formed": "[CH]=CCC(=C=O)CC#N + hydrogen atom ([H])", "enthalpy_of_homolysis_kj_per_mol": 468}
{"bond": "C-H", "radicals_formed": "C=[C]CC(=C=O)CC#N + hydrogen atom ([H])", "enthalpy_of_homolysis_kj_per_mol": 456}
{"bond": "C-C", "radicals_formed": "[CH2]C(=C=O)CC=C + [C]#N", "enthalpy_of_homolysis_kj_per_mol": 453}
{"bond": "C-C", "radicals_formed": "vinyl radical ([CH]=C) + [CH2]C(=C=O)CC#N", "enthalpy_of_homolysis_kj_per_mol": 381}
{"bond": "C-C", "radicals_formed": "C=CC[C]=C=O + [CH2]C#N", "enthalpy_of_homolysis_kj_per_mol": 344}
{"bond": "C-H", "radicals_formed": "C=CCC(=C=O)[CH]C#N + hydrogen atom ([H])", "enthalpy_of_homolysis_kj_per_mol": 343}
{"bond": "C-H", "radicals_formed": "C=C[CH]C(=C=O)CC#N + hydrogen atom ([H])", "enthalpy_of_homolysis_kj_per_mol": 339}
{"bond": "C-C", "radicals_formed": "allyl radical ([CH2]C=C) + N#CC[C]=C=O", "enthalpy_of_homolysis_kj_per_mol": 330}